Computed enthalpies of isomers (gas phase, 298.15 K, machine-learned potential, ±1.2 kJ/mol)

C13H18:

{"isomer": "CC[C@@H]1CC[C@H](c2ccccc2)C1", "enthalpy_above_the_lowest_of_these_kj_per_mol": 0}
{"isomer": "CC[C@@H]1CC[C@@H](c2ccccc2)C1", "enthalpy_above_the_lowest_of_these_kj_per_mol": 0}

C19H34N2O2:

{"isomer": "C[C@@H]1C[C@@H](C(=O)NCN[C@H]2CCC[C@H]3C[C@H](C(C)(C)C)[C@H]32)CO1", "enthalpy_above_the_lowest_of_these_kj_per_mol": 0}
{"isomer": "C[C@@H]1C[C@@H](C(=O)NCN[C@@H]2CCC[C@H]3C[C@@H](C(C)(C)C)[C@@H]32)CO1", "enthalpy_above_the_lowest_of_these_kj_per_mol": 18}
{"isomer": "C[C@@H]1C[C@H](C(=O)NCN[C@@H]2CCC[C@@H]3C[C@@H](C(C)(C)C)[C@H]32)CO1", "enthalpy_above_the_lowest_of_these_kj_per_mol": 25}
{"isomer": "C[C@@H]1C[C@@H](C(=O)NCN[C@@H]2CCC[C@@H]3C[C@@H](C(C)(C)C)[C@H]32)CO1", "enthalpy_above_the_lowest_of_these_kj_per_mol": 29}